Calculated bond dissociation enthalpies (gas phase, 298.15 K, some bonds left out, from a machine-learned potential, ±2 kJ/mol):

CC(=O)NCNC(=O)CC1CC1:

bond: radicals formed; bond dissociation enthalpy (kJ/mol)
- C-C: CC(=O)NCN[C]=O + [CH2]C1CC1; 362.8
- C-C: methyl radical ([CH3]) + O=[C]NCNC(=O)CC1CC1; 373.8
- C-H: CC(=O)NCNC(=O)[CH]C1CC1 + hydrogen atom ([H]); 381.8
- C-H: CC(=O)N[CH]NC(=O)CC1CC1 + hydrogen atom ([H]); 390.5
- C-N: CC([NH])=O + [CH2]NC(=O)CC1CC1; 392.2
- C-N: [CH2]NC(C)=O + [NH]C(=O)CC1CC1; 397.0
- C-C: [CH2]C(=O)NCNC(C)=O + [CH]1CC1; 399.9
- C-H: [CH2]C(=O)NCNC(=O)CC1CC1 + hydrogen atom ([H]); 411.1
- C-N: CC(=O)NC[NH] + O=[C]CC1CC1; 418.5
- C-N: acetyl radical (C[C]=O) + [NH]CNC(=O)CC1CC1; 419.2
- C-H: CC(=O)NCNC(=O)C[C]1CC1 + hydrogen atom ([H]); 445.1
- C-H: CC(=O)NCNC(=O)CC1[CH]C1 + hydrogen atom ([H]); 455.2
- N-H: CC(=O)[N]CNC(=O)CC1CC1 + hydrogen atom ([H]); 457.1

CC(=O)OCOC(=O)CC(C)C:

- C-C: [CH2]C(=O)OCOC(C)=O + isopropyl radical (C[CH]C); 354.5
- C-C: C[CH]CC(=O)OCOC(C)=O + methyl radical ([CH3]); 371.2
- C-O: CC([O])=O + [CH2]OC(=O)CC(C)C; 374.5
- C-O: [CH2]OC(C)=O + CC(C)CC([O])=O; 375.6
- C-C: CC(=O)OCO[C]=O + [CH2]C(C)C; 394.9
- C-C: methyl radical ([CH3]) + CC(C)CC(=O)OCO[C]=O; 396.1
- C-H: CC(=O)OCOC(=O)[CH]C(C)C + hydrogen atom ([H]); 398.1
- C-O: acetyl radical (C[C]=O) + CC(C)CC(=O)OC[O]; 403.1
- C-O: CC(=O)OC[O] + CC(C)C[C]=O; 403.8
- C-H: C[C](C)CC(=O)OCOC(C)=O + hydrogen atom ([H]); 404.6
- C-H: [CH2]C(=O)OCOC(=O)CC(C)C + hydrogen atom ([H]); 412.4
- C-H: CC(=O)O[CH]OC(=O)CC(C)C + hydrogen atom ([H]); 420.8
- C-H: [CH2]C(C)CC(=O)OCOC(C)=O + hydrogen atom ([H]); 425.9

CC(=O)CC=NC(=O)Cc1ccncc1:

- C-C: CC(=O)CC=N[C]=O + [CH2]c1ccncc1; 263.2
- C-C: acetyl radical (C[C]=O) + [CH2]C=NC(=O)Cc1ccncc1; 306.6
- C-N: CC(=O)CC=[N] + O=[C]Cc1ccncc1; 331.8
- C-C: methyl radical ([CH3]) + O=[C]CC=NC(=O)Cc1ccncc1; 364.5
- C-H: CC(=O)CC=NC(=O)[CH]c1ccncc1 + hydrogen atom ([H]); 365.1
- C-H: CC(=O)[CH]C=NC(=O)Cc1ccncc1 + hydrogen atom ([H]); 365.8
- C-C: [CH2]C(C)=O + [CH]=NC(=O)Cc1ccncc1; 368.5
- C-H: [CH2]C(=O)CC=NC(=O)Cc1ccncc1 + hydrogen atom ([H]); 405.1
- C-C: [CH2]C(=O)N=CCC(C)=O + [c]1ccncc1; 414.0
- C-H: CC(=O)C[C]=NC(=O)Cc1ccncc1 + hydrogen atom ([H]); 418.9
- C-H: CC(=O)CC=NC(=O)Cc1c[c]ncc1 + hydrogen atom ([H]); 451.6
- C-H: CC(=O)CC=NC(=O)Cc1[c]cncc1 + hydrogen atom ([H]); 477.3

CC(C)CC(C(=O)NCBr)[N+](=O)[O-]:

- C-N: CC(C)C[CH]C(=O)NCBr + O=[N+][O-]; 219.3
- C-Br: [CH2]NC(=O)C(CC(C)C)[N+](=O)[O-] + bromine atom ([Br]); 263.5
- C-C: CC(C)C[CH][N+](=O)[O-] + O=[C]NCBr; 347.3
- C-C: [CH2]C(C)C + O=C([CH][N+](=O)[O-])NCBr; 366.8
- C-C: methyl radical ([CH3]) + C[CH]CC(C(=O)NCBr)[N+](=O)[O-]; 370.9
- C-C: isopropyl radical (C[CH]C) + [CH2]C(C(=O)NCBr)[N+](=O)[O-]; 374.6
- C-H: CC(C)C[C](C(=O)NCBr)[N+](=O)[O-] + hydrogen atom ([H]); 381.5
- C-H: C[C](C)CC(C(=O)NCBr)[N+](=O)[O-] + hydrogen atom ([H]); 403.5
- C-H: CC(C)CC(C(=O)N[CH]Br)[N+](=O)[O-] + hydrogen atom ([H]); 406.0
- C-N: CC(C)CC(C([NH])=O)[N+](=O)[O-] + [CH2]Br; 407.0
- C-N: CC(C)CC([C]=O)[N+](=O)[O-] + [NH]CBr; 411.9
- C-H: CC(C)[CH]C(C(=O)NCBr)[N+](=O)[O-] + hydrogen atom ([H]); 419.4
- C-H: [CH2]C(C)CC(C(=O)NCBr)[N+](=O)[O-] + hydrogen atom ([H]); 427.4
- N-H: CC(C)CC(C(=O)[N]CBr)[N+](=O)[O-] + hydrogen atom ([H]); 465.5

CCC(C)(C)c1ccc(C#N)cc1:

- C-C: ethyl radical ([CH2]C) + C[C](C)c1ccc(C#N)cc1; 308.3
- C-C: CC[C](C)c1ccc(C#N)cc1 + methyl radical ([CH3]); 312.6
- C-C: methyl radical ([CH3]) + [CH2]C(C)(C)c1ccc(C#N)cc1; 376.1
- C-H: C[CH]C(C)(C)c1ccc(C#N)cc1 + hydrogen atom ([H]); 413.0
- C-C: CC[C](C)C + N#Cc1cc[c]cc1; 417.6
- C-H: [CH2]CC(C)(C)c1ccc(C#N)cc1 + hydrogen atom ([H]); 422.8
- C-H: [CH2]C(C)(CC)c1ccc(C#N)cc1 + hydrogen atom ([H]); 427.4
- C-H: CCC(C)(C)c1[c]cc(C#N)cc1 + hydrogen atom ([H]); 468.5
- C-H: CCC(C)(C)c1c[c]c(C#N)cc1 + hydrogen atom ([H]); 477.4
- C-C: CCC(C)(C)c1cc[c]cc1 + [C]#N; 563.5

COC(CC1CCC1)=NC[N+](=O)[O-]:

- C-N: [CH2]N=C(CC1CCC1)OC + O=[N+][O-]; 213.6
- C-O: methyl radical ([CH3]) + [O]C(CC1CCC1)=NC[N+](=O)[O-]; 317.3
- C-N: COC(=[N])CC1CCC1 + [CH2][N+](=O)[O-]; 337.9
- C-C: [CH2]C(=NC[N+](=O)[O-])OC + [CH]1CCC1; 357.3
- C-H: COC(CC1CCC1)=N[CH][N+](=O)[O-] + hydrogen atom ([H]); 358.1
- C-H: COC([CH]C1CCC1)=NC[N+](=O)[O-] + hydrogen atom ([H]); 385.5
- C-C: CO[C]=NC[N+](=O)[O-] + [CH2]C1CCC1; 399.2
- C-H: COC(C[C]1CCC1)=NC[N+](=O)[O-] + hydrogen atom ([H]); 411.0
- C-O: methoxy radical (C[O]) + O=[N+]([O-])CN=[C]CC1CCC1; 411.9
- C-H: [CH2]OC(CC1CCC1)=NC[N+](=O)[O-] + hydrogen atom ([H]); 417.1
- C-H: COC(CC1[CH]CC1)=NC[N+](=O)[O-] + hydrogen atom ([H]); 418.5
- C-H: COC(CC1C[CH]C1)=NC[N+](=O)[O-] + hydrogen atom ([H]); 420.1

NCN1CCC(C(N)=O)CC1:

- C-N: [CH2]N + NC(=O)C1CC[N]CC1; 322.7
- C-N: amino radical ([NH2]) + [CH2]N1CCC(C(N)=O)CC1; 341.3
- C-C: NCN1CC[CH]CC1 + N[C]=O; 361.0
- C-H: N[CH]N1CCC(C(N)=O)CC1 + hydrogen atom ([H]); 386.2
- C-H: NCN1CC[C](C(N)=O)CC1 + hydrogen atom ([H]); 387.5
- C-N: NCN1CCC([C]=O)CC1 + amino radical ([NH2]); 411.2
- N-H: [NH]CN1CCC(C(N)=O)CC1 + hydrogen atom ([H]); 423.3
- C-H: NCN1C[CH]C(C(N)=O)CC1 + hydrogen atom ([H]); 423.5
- N-H: [NH]C(=O)C1CCN(CN)CC1 + hydrogen atom ([H]); 470.8

CC(=O)NCOC(=O)CCl:

- C-Cl: [CH2]C(=O)OCNC(C)=O + chlorine atom ([Cl]); 318.7
- C-O: [CH2]NC(C)=O + [O]C(=O)CCl; 365.5
- C-C: CC(=O)NCO[C]=O + [CH2]Cl; 369.2
- C-C: methyl radical ([CH3]) + O=[C]NCOC(=O)CCl; 374.8
- C-H: CC(=O)NCOC(=O)[CH]Cl + hydrogen atom ([H]); 382.5
- C-H: [CH2]C(=O)NCOC(=O)CCl + hydrogen atom ([H]); 411.6
- C-N: acetyl radical (C[C]=O) + [NH]COC(=O)CCl; 413.6
- C-O: CC(=O)NC[O] + O=[C]CCl; 415.5
- C-N: CC([NH])=O + [CH2]OC(=O)CCl; 416.0
- C-H: CC(=O)N[CH]OC(=O)CCl + hydrogen atom ([H]); 417.6
- N-H: CC(=O)[N]COC(=O)CCl + hydrogen atom ([H]); 463.1